Bond dissociation enthalpies (computed, gas phase, 298.15 K, some bonds left out, ±0.6 kcal/mol)

CN=C(CSC)Cc1ccccc1

| bond | radicals formed | bond dissociation enthalpy (kcal/mol) |
| --- | --- | --- |
| C-H | CN=C(CSC)Cc1cc[c]cc1 + hydrogen atom ([H]) | 113.0 |
| C-H | CN=C(CSC)Cc1[c]cccc1 + hydrogen atom ([H]) | 112.7 |
| C-H | CN=C(CSC)Cc1c[c]ccc1 + hydrogen atom ([H]) | 112.6 |
| C-H | [CH2]SCC(Cc1ccccc1)=NC + hydrogen atom ([H]) | 94.3 |
| C-C | [CH2]C(CSC)=NC + phenyl radical ([c]1ccccc1) | 92.9 |
| C-H | CN=C([CH]c1ccccc1)CSC + hydrogen atom ([H]) | 87.5 |
| C-H | [CH2]N=C(CSC)Cc1ccccc1 + hydrogen atom ([H]) | 87.4 |
| C-H | CN=C([CH]SC)Cc1ccccc1 + hydrogen atom ([H]) | 84.8 |
| C-C | CN=[C]Cc1ccccc1 + [CH2]SC | 80.9 |
| C-C | CN=[C]CSC + benzyl radical ([CH2]c1ccccc1) | 76.1 |
| C-S | CN=C(C[S])Cc1ccccc1 + methyl radical ([CH3]) | 74.4 |
| C-N | methyl radical ([CH3]) + CSCC(=[N])Cc1ccccc1 | 71.3 |
| C-S | [CH2]C(Cc1ccccc1)=NC + C[S] | 63.9 |

CN=C(C[N+](=O)[O-])S(C)=O

| bond | radicals formed | bond dissociation enthalpy (kcal/mol) |
| --- | --- | --- |
| C-H | [CH2]S(=O)C(C[N+](=O)[O-])=NC + hydrogen atom ([H]) | 102.3 |
| C-H | CN=C([CH][N+](=O)[O-])S(C)=O + hydrogen atom ([H]) | 94.9 |
| C-H | [CH2]N=C(C[N+](=O)[O-])S(C)=O + hydrogen atom ([H]) | 87.6 |
| C-C | CN=[C]S(C)=O + [CH2][N+](=O)[O-] | 85.1 |
| C-S | CN=C(C[N+](=O)[O-])[S]=O + methyl radical ([CH3]) | 53.3 |
| C-S | CN=[C]C[N+](=O)[O-] + C[S]=O | 50.4 |
| C-N | [CH2]C(=NC)S(C)=O + O=[N+][O-] | 47.2 |

CN=C(C[Si](C)(C)C)C(=O)OC

| bond | radicals formed | bond dissociation enthalpy (kcal/mol) |
| --- | --- | --- |
| C-H | [CH2][Si](C)(C)CC(=NC)C(=O)OC + hydrogen atom ([H]) | 101.1 |
| C-H | [CH2]OC(=O)C(C[Si](C)(C)C)=NC + hydrogen atom ([H]) | 99.1 |
| C-O | CN=C([C]=O)C[Si](C)(C)C + methoxy radical (C[O]) | 97.7 |
| C-Si | CN=C(C[Si](C)C)C(=O)OC + methyl radical ([CH3]) | 92.9 |
| C-H | CN=C([CH][Si](C)(C)C)C(=O)OC + hydrogen atom ([H]) | 90.4 |
| C-C | CN=[C]C(=O)OC + [CH2][Si](C)(C)C | 88.4 |
| C-C | CN=[C]C[Si](C)(C)C + CO[C]=O | 87.0 |
| C-H | [CH2]N=C(C[Si](C)(C)C)C(=O)OC + hydrogen atom ([H]) | 84.6 |
| C-Si | [CH2]C(=NC)C(=O)OC + C[Si](C)C | 83.0 |
| C-N | methyl radical ([CH3]) + COC(=O)C(=[N])C[Si](C)(C)C | 73.5 |

CN=C(Cc1ccc(C#N)cc1)C1CC1

| bond | radicals formed | bond dissociation enthalpy (kcal/mol) |
| --- | --- | --- |
| C-C | CN=C(Cc1cc[c]cc1)C1CC1 + [C]#N | 134.1 |
| C-H | CN=C(Cc1c[c]c(C#N)cc1)C1CC1 + hydrogen atom ([H]) | 114.4 |
| C-H | CN=C(Cc1[c]cc(C#N)cc1)C1CC1 + hydrogen atom ([H]) | 113.2 |
| C-H | CN=C(Cc1ccc(C#N)cc1)C1[CH]C1 + hydrogen atom ([H]) | 108.6 |
| C-H | CN=C(Cc1ccc(C#N)cc1)[C]1CC1 + hydrogen atom ([H]) | 98.2 |
| C-C | CN=[C]Cc1ccc(C#N)cc1 + [CH]1CC1 | 97.2 |
| C-C | [CH2]C(=NC)C1CC1 + N#Cc1cc[c]cc1 | 92.6 |
| C-H | [CH2]N=C(Cc1ccc(C#N)cc1)C1CC1 + hydrogen atom ([H]) | 86.7 |
| C-C | CN=[C]C1CC1 + [CH2]c1ccc(C#N)cc1 | 73.2 |
| C-N | methyl radical ([CH3]) + [N]=C(Cc1ccc(C#N)cc1)C1CC1 | 72.9 |